Heats of reaction (calculated, isolated molecules, 298.15 K, machine-learned potential, ±0.8 kcal/mol)

| reaction | type | heat of reaction (kcal/mol) | ΔG (kcal/mol) |
| --- | --- | --- | --- |
| O=C(NC[N+](=O)[O-])c1cccc(Br)c1 + chlorine (ClCl) → O=C(NC[N+](=O)[O-])c1cc(Br)ccc1Cl + hydrogen chloride (Cl) | chlorination of the aromatic ring | -25.9 | -25.1 |
| O=C(NC[N+](=O)[O-])c1cccc(Br)c1 + methane (C) → Cc1cccc(Br)c1 + O=CNC[N+](=O)[O-] | exchange of groups with methane | 8.5 | 4.8 |
| O=C(NC[N+](=O)[O-])c1cccc(Br)c1 + nitric acid (O[N+](=O)[O-]) → O=C(NC[N+](=O)[O-])c1cc(Br)cc([N+](=O)[O-])c1 + water (O) | nitration of the aromatic ring with nitric acid | -27.6 | -26.1 |
| O=C(NC[N+](=O)[O-])c1cccc(Br)c1 + water (O) → NC[N+](=O)[O-] + O=C(O)c1cccc(Br)c1 | hydrolysis of the C(=O)-N bond | 3.1 | 1.0 |
| O=C(NC[N+](=O)[O-])c1cccc(Br)c1 + hydrogen chloride (Cl) → O=C(NC[N+](=O)[O-])c1cccc(Cl)c1 + hydrogen bromide (Br) | exchange of bromine for chlorine | 1.1 | 1.0 |
| O=C(NC[N+](=O)[O-])c1cccc(Br)c1 + 3 hydrogen ([H][H]) → NCNC(=O)c1cccc(Br)c1 + 2 water (O) | reduction of the nitro group with hydrogen | -106.8 | -103.8 |
| O=C(NC[N+](=O)[O-])c1cccc(Br)c1 + chlorine (ClCl) → O=C(NC[N+](=O)[O-])c1cccc(Br)c1Cl + hydrogen chloride (Cl) | chlorination of the aromatic ring | -24.0 | -23.1 |
| O=C(NC[N+](=O)[O-])c1cccc(Br)c1 + chlorine (ClCl) → O=C(NC(Cl)[N+](=O)[O-])c1cccc(Br)c1 + hydrogen chloride (Cl) | chlorination of a saturated carbon | -23.6 | -23.0 |
| CN(C)c1cncc(C(C)(C)C)c1 + nitric acid (O[N+](=O)[O-]) → CN(C)c1cncc(C(C)(C)C)c1[N+](=O)[O-] + water (O) | nitration of the aromatic ring with nitric acid | -20.9 | -18.8 |
| CN(C)c1cncc(C(C)(C)C)c1 + chlorine (ClCl) → CN(C)c1cncc(C(C)(C)C)c1Cl + hydrogen chloride (Cl) | chlorination of the aromatic ring | -23.8 | -22.4 |
| CN(C)c1cncc(C(C)(C)C)c1 + nitric acid (O[N+](=O)[O-]) → CN(C)c1cnc([N+](=O)[O-])c(C(C)(C)C)c1 + water (O) | nitration of the aromatic ring with nitric acid | -25.9 | -24.5 |
| CN(C)c1cncc(C(C)(C)C)c1 + chlorine (ClCl) → CN(CCl)c1cncc(C(C)(C)C)c1 + hydrogen chloride (Cl) | chlorination of a saturated carbon | -33.4 | -32.6 |
| CN(C)c1cncc(C(C)(C)C)c1 + methane (C) → ethane (CC) + CC(C)c1cncc(N(C)C)c1 | exchange of groups with methane | 3.6 | 1.8 |
| CN(C)c1cncc(C(C)(C)C)c1 + chlorine (ClCl) → CN(C)c1cncc(C(C)(C)CCl)c1 + hydrogen chloride (Cl) | chlorination of a saturated carbon | -28.5 | -27.9 |
| CN(C)c1cncc(C(C)(C)C)c1 + chlorine (ClCl) → CN(C)c1cnc(Cl)c(C(C)(C)C)c1 + hydrogen chloride (Cl) | chlorination of the aromatic ring | -27.9 | -27.1 |